# Computed bond lengths and angles of C[C@]1(F)CNC[C@@H]1CNC(=O)c1ncnc2ccc3c(c12)NC3 (gas phase, atoms numbered as in the SMILES, hydrogens last)

bond	length (Å)
C1-C2	1.506
C2-F3	1.411
C2-C4	1.529
C4-N5	1.474
N5-C6	1.469
C6-C7	1.527
C7-C8	1.526
C8-N9	1.450
N9-C10	1.340
C10=O11	1.227
C10-C12	1.509
C12:N13	1.315
N13:C14	1.359
C14:N15	1.306
N15:C16	1.366
C16:C17	1.415
C17:C18	1.385
C18:C19	1.391
C19:C20	1.380
C20:C21	1.407
C20-N22	1.403
N22-C23	1.502
C7-C2	1.532
C21:C12	1.415
C21:C16	1.432
C23-C19	1.518

angle	value (degrees)
C1-C2-F3	107.0
C1-C2-C4	115.4
C1-C2-C7	117.1
F3-C2-C4	106.8
F3-C2-C7	105.2
C4-C2-C7	104.5
C2-C4-N5	105.5
C4-N5-C6	107.9
N5-C6-C7	102.3
C6-C7-C8	113.2
C6-C7-C2	101.1
C8-C7-C2	114.4
C7-C8-N9	113.0
C8-N9-C10	121.8